Geometry, computed (isolated molecules, Å, at the energy minimum)

17
C4H9FN2O
H 1.91 0.57 0.14
H 0.39 -0.86 1.37
H -0.23 1.93 0.77
C 0.16 -0.13 -0.64
O -2.32 -0.08 2.03
C -1.37 0.34 1.40
H 1.52 1.23 -1.29
C -0.43 -0.62 0.68
H -1.64 2.31 1.77
F 1.30 -0.86 -2.58
H 1.54 -1.79 -0.81
H -1.00 -1.54 0.53
N -1.05 1.65 1.29
N 1.14 0.93 -0.40
H -0.64 0.29 -1.25
H -0.02 -2.04 -1.64
C 0.74 -1.31 -1.39
SMILES: NC(=O)C[C@@H](N)CF

18
C8H8OS
H 1.35 -2.10 0.17
C 1.25 3.40 1.05
C 0.40 -1.69 -0.13
C 0.26 -0.24 0.06
O 2.36 3.54 1.50
H -0.83 -1.69 -1.97
H -1.72 -2.09 0.34
C -0.27 -2.34 -1.31
H 0.26 -3.15 -1.80
C -0.80 -2.58 0.06
H -1.75 0.20 -0.62
H 0.57 4.26 0.93
C 0.68 2.13 0.62
C -0.82 0.57 -0.21
C -0.58 1.92 0.11
H -1.29 2.72 -0.03
H -0.64 -3.54 0.52
S 1.57 0.67 0.71
SMILES: O=Cc1ccc(C2CC2)s1

32
C12H19N
C 0.35 2.63 0.68
H -1.12 4.22 0.67
H 0.50 4.74 0.21
C -0.02 0.23 1.32
H 0.20 -4.45 -0.23
H 0.71 2.81 1.70
C 2.86 -1.71 1.66
C -0.65 1.49 0.73
H 1.44 -4.62 -1.59
C -0.03 -1.70 -0.36
C 0.82 -3.97 -0.98
C -1.09 -1.13 -1.31
H -0.59 -0.77 -2.21
H -0.53 -2.26 0.44
H -2.72 0.22 -1.53
H -1.47 1.78 1.41
H 1.23 0.05 -0.45
C -0.22 3.93 0.13
H 0.61 0.53 2.15
N -1.15 1.24 -0.62
H -0.79 -0.43 1.73
H -1.74 -1.95 -1.61
H 3.67 -2.16 2.18
H -0.48 3.83 -0.93
C -1.94 0.02 -0.79
H 1.46 -2.21 -1.90
C 1.95 -1.22 1.04
H 1.22 2.33 0.09
C 0.83 -2.65 -1.14
H -2.47 -0.26 0.13
C 0.83 -0.61 0.33
H -1.69 2.04 -0.93
SMILES: C#C[C@@H]1C[C@@H](CC)NCC[C@H]1C=C